# Conformers of CNc1ncc([N+](=O)[O-])c(CN)c1C(F)F (computed, isolated molecules, atoms numbered as in the SMILES, hydrogens last, ±0.4 kJ/mol)

conformer: shape, ΔE (kJ/mol)
1: C1-N2-C3-N4 -3°; C5-C6-N7-O8 -32°; C6-C10-C11-N12 104°; C10-C11-N12-H24 -66°; C10-C13-C14-F15 -107°, 0.0
2: C1-N2-C3-N4 -1°; C5-C6-N7-O8 -148°; C6-C10-C11-N12 -93°; C10-C11-N12-H24 66°; C10-C13-C14-F15 121°, 4.9
3: C1-N2-C3-N4 5°; C5-C6-N7-O8 -33°; C6-C10-C11-N12 90°; C10-C11-N12-H24 59°; C10-C13-C14-F15 -103°; hydrogen bond N12-H···O9 2.30 Å, 14.5